Calculated conformers (isolated molecules, atoms numbered as in the SMILES, hydrogens last, ±0.4 kJ/mol)

**CS(=O)(=O)c1ccc2cccc(CN)c2c1**

| conformer | shape | ΔE (kJ/mol) |
| --- | --- | --- |
| 1 | C1-S2-C5-C6 90°; C11-C12-C13-N14 -112°; C12-C13-N14-H27 180° | 0.0 |
| 2 | C1-S2-C5-C6 -82°; C11-C12-C13-N14 -6°; C12-C13-N14-H27 170° | 2.4 |
| 3 | C1-S2-C5-C6 83°; C11-C12-C13-N14 -4°; C12-C13-N14-H27 169° | 2.8 |
| 4 | C1-S2-C5-C6 79°; C11-C12-C13-N14 -103°; C12-C13-N14-H27 54° | 3.2 |

**CS(=O)(=O)c1ccc2cccc([N+](=O)[O-])c2c1**

| conformer | shape | ΔE (kJ/mol) |
| --- | --- | --- |
| 1 | C1-S2-C5-C6 -93°; C11-C12-N13-O14 -35° | 0.0 |
| 2 | C1-S2-C5-C6 -85°; C11-C12-N13-O14 35° | 1.7 |